# Vibrations (computed, gas phase, harmonic)

## COC(=O)[C@H]1CCN(OC(C)=O)C(=O)C1, C9H13NO5

Vibrational wavenumbers, cm⁻¹: 22, 38, 64, 87, 102, 113, 122, 133, 153, 185, 224, 245, 302, 343, 355, 370, 396, 458, 480, 510, 580, 596, 642, 674, 728, 744, 807, 852, 877, 921, 944, 972, 1015, 1022, 1050, 1068, 1094, 1115, 1155, 1181, 1186, 1213, 1223, 1228, 1232, 1269, 1285, 1305, 1343, 1349, 1370, 1406, 1422, 1450, 1476, 1481, 1481, 1485, 1496, 1497, 1508, 1533, 1761, 1793, 1843, 3041, 3042, 3054, 3067, 3068, 3069, 3105, 3121, 3141, 3147, 3150, 3184, 3185
Zero-point energy: 141.2 kcal/mol
Entropy at 298.15 K (vibrations below 60 cm^-1 counted as 60): 520.6 J/(mol K)
Rotational constants (GHz): 1.576, 0.292, 0.276

## COC(=O)[C@H]1CCN(S(C)(=O)=O)C(=O)C1, C8H13NO5S

Vibrational wavenumbers, cm⁻¹: 25, 32, 52, 97, 124, 154, 159, 196, 206, 214, 226, 286, 309, 318, 332, 342, 375, 399, 469, 507, 519, 559, 574, 643, 665, 725, 791, 802, 850, 868, 914, 972, 985, 992, 994, 1033, 1049, 1081, 1126, 1178, 1184, 1186, 1207, 1214, 1227, 1257, 1271, 1316, 1331, 1353, 1365, 1384, 1413, 1415, 1440, 1455, 1465, 1474, 1481, 1495, 1498, 1508, 1526, 1761, 1784, 3043, 3056, 3058, 3067, 3069, 3093, 3111, 3133, 3150, 3153, 3169, 3186, 3198
Zero-point energy: 139.6 kcal/mol
Entropy at 298.15 K (vibrations below 60 cm^-1 counted as 60): 513.0 J/(mol K)
Rotational constants (GHz): 1.067, 0.349, 0.336